## Calculated deprotonation enthalpies (gas phase, 298.15 K, from a machine-learned potential, ±0.02 eV)

### CN=CCC(N)=O

ion formed: atom | deprotonation enthalpy (eV)
CN=C[CH-]C(N)=O: C | 15.223
CN=CCC([NH-])=O: N | 15.521

### CN=CCC=O

CN=C[CH-]C=O: C | 14.911

### CN=CCCC#N

CN=CC[CH-]C#N: C | 16.109

### CN=CCCC(=O)O

CN=CCCC(=O)[O-]: O | 14.842
CN=CC[CH-]C(=O)O: C | 15.789

### CN=CCCC(C)=O

CN=CC[CH-]C(C)=O: C | 15.720
[CH2-]C(=O)CCC=NC: C | 15.819

### CN=CCCN

CN=CCC[NH-]: N | 17.098

### CN=CCNC(C)=O

CN=CC[N-]C(C)=O: N | 15.511
[CH2-]C(=O)NCC=NC: C | 16.268

### CN=CCOC(C)=O

[CH2-]C(=O)OCC=NC: C | 16.059